Conformers of COC(=O)[C@]1(C(=O)O)C[C@@](N)(OC)CCCC[C@@H]1F (calculated, gas phase, atoms numbered as in the SMILES, hydrogens last, ±0.4 kJ/mol):

{"conformer": "1", "shape": "C1-O2-C3-O4 -3°; O2-C3-C5-C6 -165°; C3-C5-C6-O7 151°; C5-C6-O8-H23 16°; C9-C10-N11-H26 -177°; hydrogen bond O8-H···O4 1.71 Å", "energy_above_the_lowest_kj_per_mol": 0.00}
{"conformer": "2", "shape": "C1-O2-C3-O4 1°; O2-C3-C5-C6 -28°; C3-C5-C6-O7 -57°; C5-C6-O8-H23 179°; C9-C10-N11-H26 -33°", "energy_above_the_lowest_kj_per_mol": 4.92}
{"conformer": "3", "shape": "C1-O2-C3-O4 2°; O2-C3-C5-C6 -24°; C3-C5-C6-O7 129°; C5-C6-O8-H23 -176°; C9-C10-N11-H26 59°", "energy_above_the_lowest_kj_per_mol": 6.65}
{"conformer": "4", "shape": "C1-O2-C3-O4 2°; O2-C3-C5-C6 -56°; C3-C5-C6-O7 109°; C5-C6-O8-H23 178°; C9-C10-N11-H26 38°", "energy_above_the_lowest_kj_per_mol": 7.26}
{"conformer": "5", "shape": "C1-O2-C3-O4 -3°; O2-C3-C5-C6 170°; C3-C5-C6-O7 120°; C5-C6-O8-H23 178°; C9-C10-N11-H26 -46°", "energy_above_the_lowest_kj_per_mol": 11.58}